## Geometry, computed (isolated molecules, Å, at the energy minimum)

### CC[C@H]1C[C@H](C=O)CCC1=O, C9H14O2

Rotational constants (GHz): 1.760, 0.791, 0.677

25
C9H14O2
C -1.094 2.633 1.390
C 0.183 1.831 1.178
C -0.018 0.625 0.275
C 1.313 0.013 -0.190
C 1.105 -1.191 -1.115
C 0.577 -0.717 -2.447
O -0.375 -1.185 -3.022
C 0.224 -2.258 -0.478
C -1.093 -1.676 0.052
C -0.816 -0.488 0.939
O -1.141 -0.452 2.105
H -1.477 3.009 0.441
H -1.863 2.017 1.852
H -0.914 3.489 2.039
H 0.950 2.471 0.733
H 0.568 1.487 2.138
H -0.580 0.926 -0.619
H 1.903 0.780 -0.697
H 1.886 -0.299 0.685
H 2.091 -1.615 -1.339
H 1.143 0.122 -2.896
H 0.008 -3.042 -1.203
H 0.771 -2.713 0.350
H -1.702 -1.350 -0.793
H -1.649 -2.416 0.623

### CC[C@H]1C[C@@H](C=O)CCC1=O, C9H14O2

Rotational constants (GHz): 1.848, 0.713, 0.561

25
C9H14O2
C 3.150 0.837 0.631
C 1.743 0.713 1.201
C 0.769 0.046 0.242
C -0.529 -0.397 0.935
C -1.490 -1.065 -0.035
C -2.761 -1.522 0.633
O -3.006 -1.391 1.807
C -1.833 -0.142 -1.207
C -0.560 0.313 -1.925
C 0.395 0.937 -0.930
O 0.776 2.082 -1.040
H 3.146 1.426 -0.284
H 3.818 1.322 1.341
H 3.563 -0.148 0.406
H 1.770 0.130 2.124
H 1.359 1.702 1.456
H 1.237 -0.851 -0.185
H -1.017 0.472 1.383
H -0.291 -1.074 1.756
H -1.026 -1.970 -0.450
H -3.499 -1.996 -0.042
H -2.365 0.734 -0.826
H -2.500 -0.644 -1.910
H -0.775 1.040 -2.705
H -0.072 -0.555 -2.376

### CC[C@H]1C[C@H](CO)CCC1=O, C9H16O2

Rotational constants (GHz): 1.718, 0.713, 0.581

27
C9H16O2
C 0.485 1.378 -2.908
C 0.567 0.288 -1.849
C -0.731 0.137 -1.044
C -0.673 -1.041 -0.062
C 0.249 -0.789 1.127
C 0.258 -1.977 2.076
O 0.704 -3.178 1.466
C -0.185 0.475 1.864
C -0.203 1.689 0.932
C -1.043 1.419 -0.297
O -1.916 2.181 -0.657
H -0.326 1.175 -3.608
H 1.413 1.443 -3.473
H 0.292 2.354 -2.463
H 0.775 -0.675 -2.322
H 1.406 0.488 -1.179
H -1.550 -0.014 -1.749
H -0.365 -1.943 -0.592
H -1.679 -1.231 0.326
H 1.274 -0.643 0.766
H -0.759 -2.180 2.416
H 0.862 -1.744 2.959
H 1.636 -3.081 1.262
H -1.188 0.319 2.272
H 0.475 0.671 2.711
H -0.594 2.577 1.424
H 0.818 1.904 0.603

### CC[C@H]1C[C@H](Cl)CCC1=O, C8H13ClO

Rotational constants (GHz): 1.759, 0.800, 0.653

23
C8H13ClO
C -0.015 3.023 0.052
C -0.213 1.815 -0.853
C -0.269 0.502 -0.087
C -0.825 -0.643 -0.946
C -0.860 -1.978 -0.221
Cl -2.090 -1.925 1.098
C 0.496 -2.345 0.356
C 1.072 -1.225 1.226
C 1.086 0.071 0.448
O 2.109 0.680 0.224
H 0.019 3.943 -0.528
H 0.916 2.941 0.608
H -0.836 3.108 0.765
H 0.597 1.762 -1.582
H -1.145 1.926 -1.413
H -0.931 0.608 0.780
H -1.824 -0.384 -1.297
H -0.191 -0.766 -1.830
H -1.212 -2.761 -0.888
H 0.425 -3.271 0.924
H 1.167 -2.528 -0.488
H 2.085 -1.454 1.546
H 0.440 -1.098 2.107

### CC[C@H]1C[C@@H](N)CCC1=O, C8H15NO

Rotational constants (GHz): 2.233, 0.915, 0.708

25
C8H15NO
C 0.395 1.024 -3.113
C 0.972 1.043 -1.704
C 0.221 0.137 -0.741
C 0.998 -0.120 0.558
C 0.251 -1.043 1.509
N 1.029 -1.200 2.734
C -1.108 -0.453 1.853
C -1.932 -0.189 0.590
C -1.147 0.682 -0.363
O -1.558 1.756 -0.745
H 0.954 1.683 -3.774
H 0.438 0.018 -3.534
H -0.642 1.351 -3.110
H 0.954 2.060 -1.310
H 2.017 0.727 -1.731
H 0.045 -0.837 -1.218
H 1.187 0.828 1.071
H 1.972 -0.549 0.310
H 0.084 -1.999 0.990
H 0.559 -1.828 3.374
H 1.931 -1.611 2.531
H -1.653 -1.125 2.519
H -0.948 0.481 2.396
H -2.146 -1.138 0.090
H -2.874 0.304 0.817

### CC[C@H]1C[C@H](S)CCC1=O, C8H14OS

Rotational constants (GHz): 1.746, 0.809, 0.656

24
C8H14OS
C -2.643 1.715 0.092
C -1.504 1.200 0.961
C -0.412 0.508 0.160
C 0.868 0.300 0.988
C 1.981 -0.404 0.216
S 2.587 0.738 -1.078
C 1.489 -1.731 -0.356
C 0.212 -1.565 -1.186
C -0.838 -0.850 -0.372
O -1.910 -1.353 -0.111
H -3.118 0.898 -0.447
H -3.403 2.207 0.696
H -2.276 2.440 -0.636
H -1.892 0.500 1.702
H -1.055 2.032 1.508
H -0.152 1.120 -0.712
H 1.219 1.264 1.358
H 0.622 -0.310 1.862
H 2.816 -0.585 0.891
H 3.598 -0.034 -1.491
H 1.286 -2.403 0.483
H 2.268 -2.197 -0.959
H 0.438 -0.963 -2.069
H -0.182 -2.528 -1.501